Vibrations (computed, isolated molecules, harmonic):

CSCOC(=O)c1cccc(C(C)(C)C)c1, C13H18O2S:

Frequencies (harmonic, cm-1): 19, 27, 41, 69, 75, 122, 129, 162, 179, 212, 232, 254, 256, 276, 321, 331, 337, 350, 375, 387, 416, 444, 466, 524, 544, 578, 671, 711, 716, 737, 765, 784, 816, 830, 879, 933, 938, 948, 953, 956, 963, 979, 989, 1005, 1017, 1044, 1048, 1055, 1114, 1131, 1147, 1193, 1245, 1246, 1271, 1300, 1319, 1322, 1349, 1358, 1374, 1400, 1403, 1431, 1458, 1468, 1474, 1487, 1488, 1490, 1493, 1508, 1513, 1522, 1529, 1631, 1654, 1771, 3028, 3030, 3034, 3055, 3094, 3105, 3106, 3111, 3112, 3114, 3116, 3150, 3154, 3166, 3179, 3197, 3223, 3224
Zero-point energy: 7.758 eV
Entropy at 298.15 K (vibrations below 60 cm^-1 counted as 60): 553.1 J/(mol K)
Rotational constants (GHz): 1.110, 0.201, 0.187

Brc1cc(-c2ccccc2)ccn1, C11H8BrN:

Frequencies (harmonic, cm-1): 49, 80, 95, 169, 205, 272, 301, 336, 394, 411, 452, 514, 611, 620, 629, 708, 713, 744, 774, 803, 860, 860, 901, 940, 990, 991, 1003, 1009, 1017, 1043, 1072, 1103, 1104, 1146, 1175, 1203, 1248, 1295, 1311, 1330, 1357, 1402, 1480, 1495, 1538, 1581, 1630, 1633, 1654, 3181, 3184, 3186, 3194, 3202, 3208, 3212, 3216
Zero-point energy: 4.329 eV
Entropy at 298.15 K (vibrations below 60 cm^-1 counted as 60): 430.9 J/(mol K)
Rotational constants (GHz): 1.473, 0.266, 0.231

C#C[C@@H](C=C)N/C=C\C(C)=O, C9H11NO:

Frequencies (harmonic, cm-1): 36, 38, 57, 69, 111, 138, 158, 230, 281, 313, 351, 380, 413, 500, 547, 604, 617, 656, 663, 666, 731, 753, 760, 901, 910, 962, 984, 992, 998, 1016, 1050, 1101, 1142, 1181, 1235, 1287, 1318, 1332, 1350, 1390, 1410, 1449, 1474, 1486, 1518, 1640, 1696, 1708, 2172, 3025, 3045, 3115, 3156, 3160, 3162, 3176, 3215, 3252, 3461, 3464
Zero-point energy: 4.836 eV
Entropy at 298.15 K (vibrations below 60 cm^-1 counted as 60): 463.9 J/(mol K)
Rotational constants (GHz): 2.124, 0.532, 0.494

O[C@@H]([SiH3])[C@@H](O)CC1CCC1, C7H16O2Si:

Frequencies (harmonic, cm-1): 37, 64, 97, 103, 129, 175, 184, 264, 277, 292, 318, 333, 423, 432, 470, 536, 616, 637, 652, 775, 786, 802, 857, 908, 937, 942, 952, 960, 967, 982, 990, 1027, 1065, 1084, 1108, 1135, 1149, 1190, 1206, 1228, 1250, 1258, 1264, 1274, 1280, 1292, 1325, 1341, 1379, 1389, 1409, 1429, 1473, 1483, 1491, 1518, 2247, 2251, 2279, 2976, 2999, 3018, 3031, 3043, 3056, 3068, 3070, 3101, 3116, 3134, 3779, 3850
Zero-point energy: 6.011 eV
Entropy at 298.15 K (vibrations below 60 cm^-1 counted as 60): 457.3 J/(mol K)
Rotational constants (GHz): 2.266, 0.528, 0.444

O[C@H](CC1CCC1)[C@@H](O)[SiH3], C7H16O2Si:

Frequencies (harmonic, cm-1): 40, 54, 81, 102, 144, 163, 172, 238, 263, 288, 323, 353, 416, 439, 505, 515, 611, 626, 691, 773, 788, 795, 859, 909, 932, 937, 945, 961, 963, 976, 985, 1024, 1040, 1072, 1105, 1136, 1156, 1201, 1210, 1237, 1249, 1259, 1266, 1268, 1285, 1295, 1320, 1340, 1358, 1382, 1407, 1452, 1472, 1483, 1490, 1518, 2225, 2255, 2284, 2981, 2996, 3016, 3044, 3048, 3060, 3068, 3080, 3112, 3114, 3131, 3812, 3842
Zero-point energy: 6.010 eV
Entropy at 298.15 K (vibrations below 60 cm^-1 counted as 60): 459.8 J/(mol K)
Rotational constants (GHz): 2.370, 0.511, 0.468

CN[C@@H]1CS[C@H]2CC[C@@H](C(F)F)[C@@H](CN)[C@H]21, C11H20F2N2S:

Frequencies (harmonic, cm-1): 34, 53, 80, 113, 129, 138, 150, 191, 202, 215, 237, 254, 265, 301, 323, 339, 384, 395, 405, 433, 455, 475, 537, 578, 590, 613, 682, 765, 774, 782, 808, 868, 888, 898, 924, 962, 976, 995, 1004, 1028, 1036, 1050, 1078, 1088, 1095, 1113, 1127, 1134, 1143, 1160, 1165, 1179, 1187, 1204, 1207, 1244, 1258, 1273, 1294, 1308, 1318, 1325, 1342, 1356, 1362, 1368, 1381, 1385, 1388, 1397, 1426, 1450, 1460, 1460, 1491, 1496, 1501, 1503, 1509, 1515, 1533, 1657, 2961, 2987, 2993, 3016, 3030, 3035, 3041, 3044, 3046, 3055, 3068, 3090, 3110, 3118, 3123, 3132, 3150, 3491, 3509, 3578
Zero-point energy: 8.542 eV
Entropy at 298.15 K (vibrations below 60 cm^-1 counted as 60): 527.2 J/(mol K)
Rotational constants (GHz): 0.548, 0.413, 0.330